Calculated conformers of C#CC[C@@H](C)OB(O)/C(=N/O)c1nnoc1Cl (gas phase, atoms numbered as in the SMILES, hydrogens last, machine-learned potential, ±0.1 kcal/mol)

{"conformer": "1", "shape": "C2-C3-C4-C5 -180°; C3-C4-O6-B7 118°; C4-O6-B7-O8 4°; O6-B7-O8-H25 -179°; O6-B7-C9-N10 174°", "energy_above_the_lowest_kcal_per_mol": 0.00}
{"conformer": "2", "shape": "C2-C3-C4-C5 -60°; C3-C4-O6-B7 80°; C4-O6-B7-O8 -1°; O6-B7-O8-H25 -179°; O6-B7-C9-N10 173°", "energy_above_the_lowest_kcal_per_mol": 0.41}
{"conformer": "3", "shape": "C2-C3-C4-C5 -178°; C3-C4-O6-B7 112°; C4-O6-B7-O8 7°; O6-B7-O8-H25 -176°; O6-B7-C9-N10 168°; hydrogen bond O8-H···N10 2.21 Å; hydrogen bond O11-H···N13 1.88 Å", "energy_above_the_lowest_kcal_per_mol": 1.76}
{"conformer": "4", "shape": "C2-C3-C4-C5 70°; C3-C4-O6-B7 115°; C4-O6-B7-O8 168°; O6-B7-O8-H25 -178°; O6-B7-C9-N10 150°", "energy_above_the_lowest_kcal_per_mol": 4.20}
{"conformer": "5", "shape": "C2-C3-C4-C5 172°; C3-C4-O6-B7 97°; C4-O6-B7-O8 -12°; O6-B7-O8-H25 -16°; O6-B7-C9-N10 8°", "energy_above_the_lowest_kcal_per_mol": 5.55}